## Calculated reaction enthalpies from bond strengths (gas phase, 298.15 K, bond dissociation enthalpies in kJ/mol, from a machine-learned potential, ±2 kJ/mol)

CC(=O)CC(O)CC(F)(F)F + methane, C → 2-butanone, CCC(C)=O + OCCC(F)(F)F; broken C-C in CC(=O)CC(O)CC(F)(F)F 347.5, C-H in methane, C 438.0; formed C-C in 2-butanone, CCC(C)=O 353.8, C-H in OCCC(F)(F)F 399.1; ΔH 785.5 - 752.9 = 32.6 kJ/mol

CC(=O)Nc1nc(C(C)=O)c[nH]1 + hydrogen peroxide, OO → acetic acid, CC(=O)O + CC(=O)Nc1nc(O)c[nH]1; broken C-C in CC(=O)Nc1nc(C(C)=O)c[nH]1 443.8, O-O in hydrogen peroxide, OO 209.5; formed C-O in acetic acid, CC(=O)O 457.5, C-O in CC(=O)Nc1nc(O)c[nH]1 489.8; ΔH 653.3 - 947.3 = -294.0 kJ/mol

C=Cc1cnc(C(C)C)nc1 + hydrogen sulfide, S → CC(C)c1ncc(S)cn1 + ethylene, C=C; broken C-C in C=Cc1cnc(C(C)C)nc1 491.5, S-H in hydrogen sulfide, S 380.5; formed C-S in CC(C)c1ncc(S)cn1 369.8, C-H in ethylene, C=C 462.1; ΔH 872.0 - 831.9 = 40.1 kJ/mol